# Computed geometry (isolated molecules, Å, at the energy minimum)

## NC[C@H](O)C[C@@H]1CO1, C5H11NO2

Rotational constants (GHz): 5.501, 0.936, 0.900

19
C5H11NO2
O -1.218 0.235 2.410
C -1.296 -1.169 2.678
H 1.151 1.293 -3.431
O 1.714 0.457 -0.002
H -0.148 1.348 0.006
N 0.968 1.458 -2.453
H -2.134 -1.674 2.214
H -1.337 -0.846 0.032
H -0.856 0.358 -2.136
H -1.079 -1.450 3.701
H 0.753 -0.515 2.256
C 0.204 0.359 -1.861
H 0.454 2.327 -2.388
H 0.645 -0.579 -2.202
H 0.237 -1.662 0.025
C -0.293 -0.759 0.337
H 2.131 1.020 -0.666
C -0.236 -0.633 1.830
C 0.342 0.432 -0.351

## NC[C@H](O)S, C2H7NOS

Rotational constants (GHz): 5.442, 3.047, 2.415

12
C2H7NOS
C -0.038 -0.914 0.211
H -1.401 0.192 1.275
C 0.469 0.134 -0.773
S -1.010 0.991 -1.460
N -0.492 -0.226 1.417
O 1.354 1.008 -0.150
H 0.989 1.138 0.738
H 0.806 -1.547 0.480
H -0.562 -0.864 2.195
H 0.994 -0.333 -1.601
H -0.312 1.958 -2.063
H -0.797 -1.537 -0.269

## NC[C@H](O)c1ccc(F)cc1, C8H10FNO

Rotational constants (GHz): 3.106, 0.533, 0.494

21
C8H10FNO
H 0.178 -3.996 -0.254
H -1.617 2.733 -1.838
F 0.470 4.185 -1.407
C 1.010 1.195 0.534
C -0.144 0.473 0.241
H -1.995 0.475 -0.827
C 0.348 -1.954 -0.081
C 1.231 2.450 -0.021
C 0.271 2.968 -0.870
N 0.030 -3.282 0.443
H 2.118 3.024 0.201
H -0.076 -1.870 -1.081
H -1.738 -2.176 0.942
C -0.890 2.283 -1.178
C -1.091 1.027 -0.616
H 1.419 -1.742 -0.147
O -1.701 -1.211 0.909
H 0.140 -0.945 1.799
H 1.744 0.780 1.214
C -0.327 -0.909 0.805
H 0.620 -3.509 1.232

## NCC[C@H](O)C(N)=O, C4H10N2O2

Rotational constants (GHz): 2.920, 1.537, 1.355

18
C4H10N2O2
H 2.070 -1.017 1.520
C 1.061 0.257 -0.730
N -2.388 0.493 0.114
O -1.539 0.356 -1.986
H -2.223 0.838 1.042
C 0.966 -1.168 -0.206
C -0.081 1.148 -0.250
H -3.311 0.259 -0.199
H 0.859 -2.092 1.631
H 0.212 0.462 1.523
H 2.006 0.706 -0.418
H 1.711 -1.793 -0.704
H -0.014 -1.579 -0.451
C -1.408 0.627 -0.805
H 1.038 0.240 -1.818
O -0.111 1.305 1.156
H 0.045 2.143 -0.681
N 1.105 -1.184 1.261

## Nc1ccc([C@H](O)C[C@H]2CO2)cc1, C10H13NO2

Rotational constants (GHz): 2.577, 0.336, 0.325

26
C10H13NO2
C 0.279 1.034 1.522
H 0.888 0.480 2.227
H -0.345 -3.878 -2.063
H -0.310 -1.878 0.702
C -1.251 2.851 1.086
C 0.977 -3.036 -0.524
C -0.495 1.415 -0.708
C -0.476 2.108 1.977
H 1.896 -0.686 0.399
H -2.256 4.594 0.842
H -1.843 3.062 -0.966
C 1.052 -0.533 -0.288
C 0.570 -4.037 -1.507
H 0.891 -5.064 -1.396
H 1.623 -3.362 0.285
H -1.719 4.333 2.388
H -0.484 1.159 -1.758
H -0.598 -1.674 -1.028
O 1.624 -3.118 -1.811
C -1.250 2.491 -0.263
N -2.055 3.900 1.544
C 0.278 0.669 0.179
C 0.179 -1.791 -0.270
O 1.533 -0.284 -1.597
H 1.752 -1.134 -1.994
H -0.457 2.378 3.025